Torsional profiles (computed, gas phase, the rest relaxed at each angle, atoms numbered as in the SMILES, hydrogens last, ±0.4 kJ/mol)

**O=c1cc(-c2ccc(Cl)cc2)oc2ccccc12**

| C3-C4-C5-C6 angle (degrees) | energy (kJ/mol) |
| --- | --- |
| 0 | 1 |
| 15 | 0 |
| 30 | 0 |
| 45 | 3 |
| 60 | 8 |
| 75 | 13 |
| 90 | 15 |
| 105 | 13 |
| 120 | 7 |
| 135 | 3 |
| 150 | 0 |
| 165 | 0 |
| 180 | 1 |
| 195 | 0 |
| 210 | 0 |
| 225 | 3 |
| 240 | 7 |
| 255 | 13 |
| 270 | 15 |
| 285 | 13 |
| 300 | 8 |
| 315 | 3 |
| 330 | 0 |
| 345 | 0 |

**CBS(C)(=O)=O**

| C1-B2-S3-C4 angle (degrees) | energy (kJ/mol) |
| --- | --- |
| 0 | 4 |
| 15 | 4 |
| 30 | 6 |
| 45 | 10 |
| 60 | 17 |
| 75 | 22 |
| 90 | 24 |
| 105 | 18 |
| 120 | 12 |
| 135 | 6 |
| 150 | 2 |
| 165 | 0 |
| 180 | 1 |
| 195 | 0 |
| 210 | 2 |
| 225 | 6 |
| 240 | 12 |
| 255 | 18 |
| 270 | 24 |
| 285 | 22 |
| 300 | 17 |
| 315 | 10 |
| 330 | 6 |
| 345 | 4 |

**C=CN1C=CCC1**

| C1-C2-N3-C4 angle (degrees) | energy (kJ/mol) |
| --- | --- |
| 0 | 12 |
| 15 | 9 |
| 30 | 11 |
| 45 | 15 |
| 60 | 19 |
| 75 | 23 |
| 90 | 26 |
| 105 | 25 |
| 120 | 13 |
| 135 | 5 |
| 150 | 0 |
| 165 | 0 |
| 180 | 1 |
| 195 | 0 |
| 210 | 0 |
| 225 | 5 |
| 240 | 13 |
| 255 | 25 |
| 270 | 26 |
| 285 | 23 |
| 300 | 19 |
| 315 | 15 |
| 330 | 11 |
| 345 | 9 |

**COCC=N**

| C1-O2-C3-C4 angle (degrees) | energy (kJ/mol) |
| --- | --- |
| 0 | 23 |
| 15 | 20 |
| 30 | 14 |
| 45 | 6 |
| 60 | 1 |
| 75 | 0 |
| 90 | 3 |
| 105 | 8 |
| 120 | 9 |
| 135 | 7 |
| 150 | 4 |
| 165 | 1 |
| 180 | 1 |
| 195 | 1 |
| 210 | 4 |
| 225 | 7 |
| 240 | 9 |
| 255 | 8 |
| 270 | 3 |
| 285 | 0 |
| 300 | 1 |
| 315 | 6 |
| 330 | 14 |
| 345 | 20 |